Computed enthalpies of isomers of C4H11NO4SSi (isolated molecules, 298.15 K, from a machine-learned potential, ±0.5 kcal/mol):

isomer,relative enthalpy (kcal/mol)
CC(=O)N[SiH2]OCS(C)(=O)=O,0.0
CC(=O)NCO[SiH2]S(C)(=O)=O,21.3